Acidities of O=Cn1cnnc1O, computed (isolated molecules, 298.15 K, ±1.9 kJ/mol):

ion formed: atom | deprotonation enthalpy (kJ/mol)
O=Cn1cnnc1[O-]: O | 1342.6